Bond lengths and angles, calculated (isolated molecules, atoms numbered as in the SMILES, hydrogens last)

NCNCC=O

bond: length (Å)
N1-C2: 1.453
C2-N3: 1.454
N3-C4: 1.444
C4-C5: 1.509
C5=O6: 1.208

angle: value (degrees)
N1-C2-N3: 108.2
C2-N3-C4: 112.6
N3-C4-C5: 114.9
C4-C5-O6: 123.9

NCNCCc1ccccc1

bond: length (Å)
N1-C2: 1.447
C2-N3: 1.458
N3-C4: 1.453
C4-C5: 1.526
C5-C6: 1.504
C6:C7: 1.396
C7:C8: 1.389
C8:C9: 1.392
C9:C10: 1.389
C10:C11: 1.392
C11:C6: 1.394

angle: value (degrees)
N1-C2-N3: 114.4
C2-N3-C4: 113.5
N3-C4-C5: 110.9
C4-C5-C6: 111.9
C5-C6-C7: 120.5
C5-C6-C11: 121.0
C7-C6-C11: 118.5
C6-C7-C8: 120.9
C7-C8-C9: 120.1
C8-C9-C10: 119.6
C9-C10-C11: 120.1
C10-C11-C6: 120.8

NCNCO

bond: length (Å)
N1-C2: 1.452
C2-N3: 1.458
N3-C4: 1.417
C4-O5: 1.441

angle: value (degrees)
N1-C2-N3: 118.5
C2-N3-C4: 116.0
N3-C4-O5: 111.7

O=C(O)CNCBr

bond: length (Å)
O1=C2: 1.202
C2-O3: 1.342
C2-C4: 1.502
C4-N5: 1.442
N5-C6: 1.392
C6-Br7: 2.034

angle: value (degrees)
O1-C2-O3: 123.6
O1-C2-C4: 124.8
O3-C2-C4: 111.5
C2-C4-N5: 109.6
C4-N5-C6: 116.4
N5-C6-Br7: 114.7

O=C(O)CNCCc1ccccc1

bond: length (Å)
O1=C2: 1.199
C2-O3: 1.338
C2-C4: 1.523
C4-N5: 1.457
N5-C6: 1.460
C6-C7: 1.525
C7-C8: 1.506
C8:C9: 1.394
C9:C10: 1.392
C10:C11: 1.389
C11:C12: 1.392
C12:C13: 1.389
C13:C8: 1.397

angle: value (degrees)
O1-C2-O3: 123.1
O1-C2-C4: 123.1
O3-C2-C4: 113.8
C2-C4-N5: 111.4
C4-N5-C6: 113.5
N5-C6-C7: 110.6
C6-C7-C8: 111.7
C7-C8-C9: 121.0
C7-C8-C13: 120.4
C9-C8-C13: 118.6
C8-C9-C10: 120.8
C9-C10-C11: 120.1
C10-C11-C12: 119.6
C11-C12-C13: 120.1

O=CCNCC1CC1

bond: length (Å)
O1=C2: 1.207
C2-C3: 1.513
C3-N4: 1.441
N4-C5: 1.461
C5-C6: 1.498
C6-C7: 1.504
C7-C8: 1.505
C8-C6: 1.499

angle: value (degrees)
O1-C2-C3: 123.7
C2-C3-N4: 115.7
C3-N4-C5: 112.8
N4-C5-C6: 110.0
C5-C6-C7: 117.9
C5-C6-C8: 119.1
C7-C6-C8: 60.1
C6-C7-C8: 59.8
C7-C8-C6: 60.1